Calculated reaction enthalpies from bond strengths (isolated molecules, 298.15 K, bond dissociation enthalpies in kJ/mol, from a machine-learned potential, ±1.9 kJ/mol)

C=C=CCC#CC + S → CS + C#CCC=C=C
Broken: C-C in C=C=CCC#CC 524.8, S-H in S 380.5
Formed: C-S in CS 311.1, C-H in C#CCC=C=C 557.8
ΔH = 905.3 - 868.9 = 36.4 kJ/mol

C=C=CCC(C)(C)C + [H][H] → CC(C)C + C=C=CC
Broken: C-C in C=C=CCC(C)(C)C 310.4, H-H in [H][H] 435.4
Formed: C-H in CC(C)C 404.9, C-H in C=C=CC 372.2
ΔH = 745.8 - 777.1 = -31.3 kJ/mol

C=C=CCCC#N + ClCl → Cl + C=C=CCC(Cl)C#N
Broken: H-C in C=C=CCCC#N 391.7, Cl-Cl in ClCl 242.0
Formed: H-Cl in Cl 431.1, C-Cl in C=C=CCC(Cl)C#N 301.6
ΔH = 633.7 - 732.7 = -99.0 kJ/mol

C=C=CCCC(C)=O + F → CF + C=C=CCCC=O
Broken: C-C in C=C=CCCC(C)=O 354.3, F-H in F 570.3
Formed: C-F in CF 461.5, C-H in C=C=CCCC=O 368.8
ΔH = 924.6 - 830.3 = 94.3 kJ/mol

C=C=CCCC=C + Br → C=CCBr + C=C=CC
Broken: C-C in C=C=CCCC=C 259.9, Br-H in Br 364.7
Formed: C-Br in C=CCBr 234.9, C-H in C=C=CC 372.2
ΔH = 624.6 - 607.1 = 17.5 kJ/mol